# Geometry, computed (isolated molecules, Å, at the energy minimum)

## O=C(Cc1nc(CSc2cn[nH]n2)ccc1S)c1nccnn1, C13H11N7OS2

34
O=C(Cc1nc(CSc2cn[nH]n2)ccc1S)c1nccnn1 C13H11N7OS2
O 0.61 3.96 -1.50
C -0.00 3.03 -1.02
C -0.38 2.97 0.44
C 0.15 1.72 1.09
N 1.03 1.02 0.38
C 1.51 -0.13 0.88
C 2.40 -0.92 -0.03
S 1.42 -1.74 -1.34
C 0.33 -2.66 -0.32
C -1.04 -2.47 -0.10
N -1.47 -3.40 0.75
N -0.37 -4.09 1.01
N 0.73 -3.71 0.40
C 1.14 -0.60 2.13
C 0.23 0.14 2.88
C -0.29 1.31 2.36
S -1.46 2.32 3.21
C -0.47 1.89 -1.90
N 0.15 1.74 -3.08
C -0.30 0.73 -3.80
C -1.34 -0.08 -3.33
N -1.92 0.14 -2.16
N -1.47 1.16 -1.42
H 0.02 3.86 0.92
H -1.47 2.99 0.53
H 2.96 -1.67 0.51
H 3.08 -0.26 -0.57
H -1.70 -1.72 -0.51
H -0.39 -4.88 1.63
H 1.54 -1.53 2.50
H -0.07 -0.21 3.86
H -1.60 1.50 4.26
H 0.16 0.54 -4.76
H -1.72 -0.92 -3.90

Rotational constants (GHz): 0.280, 0.230, 0.162

## Cc1cc2cc(C(F)F)ccc2c(C(C)(C)C)c1Cl, C16H17ClF2

36
Cc1cc2cc(C(F)F)ccc2c(C(C)(C)C)c1Cl C16H17ClF2
C 3.20 -2.20 -1.33
C 1.96 -1.52 -0.82
C 0.84 -2.24 -0.57
C -0.32 -1.64 -0.04
C -1.43 -2.46 0.30
C -2.54 -1.92 0.87
C -3.72 -2.77 1.26
F -4.86 -2.26 0.72
F -3.58 -4.03 0.79
C -2.58 -0.54 1.14
C -1.53 0.27 0.80
C -0.35 -0.23 0.18
C 0.79 0.59 -0.19
C 0.65 2.13 -0.13
C 1.76 2.97 -0.76
C -0.59 2.55 -0.95
C 0.59 2.59 1.34
C 1.93 -0.11 -0.59
Cl 3.48 0.64 -0.82
H 3.54 -1.77 -2.27
H 4.02 -2.11 -0.62
H 2.99 -3.26 -1.48
H 0.83 -3.31 -0.75
H -1.36 -3.52 0.09
H -3.87 -2.83 2.33
H -3.45 -0.11 1.61
H -1.62 1.31 1.04
H 1.99 2.66 -1.78
H 2.68 2.97 -0.19
H 1.40 4.00 -0.80
H -0.80 3.60 -0.77
H -1.50 1.99 -0.75
H -0.37 2.43 -2.01
H 0.40 3.66 1.37
H 1.56 2.41 1.81
H -0.16 2.09 1.94

Rotational constants (GHz): 0.603, 0.202, 0.159